Conformers, calculated (gas phase, atoms numbered as in the SMILES, hydrogens last, from a machine-learned potential, ±0.1 kcal/mol):

C=C[C@H](O)O/C=C\c1ccc(C)cc1

conformer: shape | ΔE (kcal/mol)
- 1: C1-C2-C3-O4 -16°; C2-C3-O4-H19 -56°; C2-C3-O5-C6 -169°; C3-O5-C6-C7 -175°; C6-C7-C8-C9 178° | 0.00
- 2: C1-C2-C3-O4 129°; C2-C3-O4-H19 -54°; C2-C3-O5-C6 -168°; C3-O5-C6-C7 178°; C6-C7-C8-C9 11° | 0.16
- 3: C1-C2-C3-O4 117°; C2-C3-O4-H19 -53°; C2-C3-O5-C6 -175°; C3-O5-C6-C7 177°; C6-C7-C8-C9 -9° | 0.37
- 4: C1-C2-C3-O4 -9°; C2-C3-O4-H19 175°; C2-C3-O5-C6 61°; C3-O5-C6-C7 -179°; C6-C7-C8-C9 -177° | 0.81
- 5: C1-C2-C3-O4 -111°; C2-C3-O4-H19 -54°; C2-C3-O5-C6 -172°; C3-O5-C6-C7 174°; C6-C7-C8-C9 -1° | 0.94

C=C[C@H](O)O/C=C\c1ccc(F)cc1

- 1: C1-C2-C3-O4 -15°; C2-C3-O4-H19 -54°; C2-C3-O5-C6 -169°; C3-O5-C6-C7 -176°; C6-C7-C8-C9 -3° | 0.00
- 2: C1-C2-C3-O4 -15°; C2-C3-O4-H19 -57°; C2-C3-O5-C6 -168°; C3-O5-C6-C7 -168°; C6-C7-C8-C9 -3° | 0.08
- 3: C1-C2-C3-O4 129°; C2-C3-O4-H19 -53°; C2-C3-O5-C6 -169°; C3-O5-C6-C7 178°; C6-C7-C8-C9 12° | 0.24
- 4: C1-C2-C3-O4 -113°; C2-C3-O4-H19 -54°; C2-C3-O5-C6 -172°; C3-O5-C6-C7 -179°; C6-C7-C8-C9 -6° | 0.91

C=C[C@H](OC)O/C=C/B(O)O

- 1: C1-C2-C3-O4 130°; C2-C3-O4-C5 -65°; C2-C3-O6-C7 -166°; C3-O6-C7-C8 -7°; C7-C8-B9-O10 180° | 0.00
- 2: C1-C2-C3-O4 -25°; C2-C3-O4-C5 -69°; C2-C3-O6-C7 -170°; C3-O6-C7-C8 -174°; C7-C8-B9-O10 0° | 0.94
- 3: C1-C2-C3-O4 -21°; C2-C3-O4-C5 -73°; C2-C3-O6-C7 -166°; C3-O6-C7-C8 -5°; C7-C8-B9-O10 -179° | 3.32
- 4: C1-C2-C3-O4 -27°; C2-C3-O4-C5 -68°; C2-C3-O6-C7 -171°; C3-O6-C7-C8 -174°; C7-C8-B9-O10 7° | 4.18

C=C[C@H](OC)O/C=C\C(C)=O

- 1: C1-C2-C3-O4 -8°; C2-C3-O4-C5 172°; C2-C3-O6-C7 63°; C3-O6-C7-C8 178°; C7-C8-C9-C10 -1° | 0.00
- 2: C1-C2-C3-O4 128°; C2-C3-O4-C5 -59°; C2-C3-O6-C7 -173°; C3-O6-C7-C8 -177°; C7-C8-C9-C10 -3° | 0.57
- 3: C1-C2-C3-O4 -130°; C2-C3-O4-C5 172°; C2-C3-O6-C7 66°; C3-O6-C7-C8 -173°; C7-C8-C9-C10 1° | 1.04
- 4: C1-C2-C3-O4 -102°; C2-C3-O4-C5 -54°; C2-C3-O6-C7 -172°; C3-O6-C7-C8 -178°; C7-C8-C9-C10 1° | 1.46
- 5: C1-C2-C3-O4 -116°; C2-C3-O4-C5 76°; C2-C3-O6-C7 -174°; C3-O6-C7-C8 -180°; C7-C8-C9-C10 1° | 2.11

C=C[C@H](OC)O/C=C/C(F)F

- 1: C1-C2-C3-O4 -8°; C2-C3-O4-C5 171°; C2-C3-O6-C7 62°; C3-O6-C7-C8 -178°; C7-C8-C9-F10 -120° | 0.00
- 2: C1-C2-C3-O4 -16°; C2-C3-O4-C5 173°; C2-C3-O6-C7 64°; C3-O6-C7-C8 8°; C7-C8-C9-F10 122° | 1.10
- 3: C1-C2-C3-O4 -7°; C2-C3-O4-C5 171°; C2-C3-O6-C7 62°; C3-O6-C7-C8 -179°; C7-C8-C9-F10 -119° | 1.11
- 4: C1-C2-C3-O4 -121°; C2-C3-O4-C5 172°; C2-C3-O6-C7 -85°; C3-O6-C7-C8 5°; C7-C8-C9-F10 -123° | 1.25
- 5: C1-C2-C3-O4 132°; C2-C3-O4-C5 -65°; C2-C3-O6-C7 -168°; C3-O6-C7-C8 -8°; C7-C8-C9-F10 4° | 1.46

C=C[C@H](OC)O/C=C\C(F)F

- 1: C1-C2-C3-O4 -6°; C2-C3-O4-C5 171°; C2-C3-O6-C7 63°; C3-O6-C7-C8 179°; C7-C8-C9-F10 121° | 0.00
- 2: C1-C2-C3-O4 -130°; C2-C3-O4-C5 172°; C2-C3-O6-C7 65°; C3-O6-C7-C8 -167°; C7-C8-C9-F10 -117° | 1.10
- 3: C1-C2-C3-O4 -131°; C2-C3-O4-C5 172°; C2-C3-O6-C7 64°; C3-O6-C7-C8 -173°; C7-C8-C9-F10 124° | 1.11
- 4: C1-C2-C3-O4 -130°; C2-C3-O4-C5 173°; C2-C3-O6-C7 -80°; C3-O6-C7-C8 166°; C7-C8-C9-F10 117° | 1.80
- 5: C1-C2-C3-O4 -116°; C2-C3-O4-C5 76°; C2-C3-O6-C7 -174°; C3-O6-C7-C8 176°; C7-C8-C9-F10 120° | 2.33